**Bond dissociation enthalpy by substituent, computed (isolated molecules, 298.15 K, ±0.5 kcal/mol)**

substituent: molecule | product | bond dissociation enthalpy (kcal/mol)
amino: CC(CN)CC(C)(C)C | C[C](CN)CC(C)(C)C + [H] | 95.3
benzyl: CC(CCc1ccccc1)CC(C)(C)C | C[C](CCc1ccccc1)CC(C)(C)C + [H] | 94.0
isopropyl: CC(C)CC(C)CC(C)(C)C | C[C](CC(C)C)CC(C)(C)C + [H] | 93.8
methyl: CCC(C)CC(C)(C)C | CC[C](C)CC(C)(C)C + [H] | 94.9
methylthio: CSCC(C)CC(C)(C)C | CSC[C](C)CC(C)(C)C + [H] | 93.6
carbamoyl: CC(CC(N)=O)CC(C)(C)C | C[C](CC(N)=O)CC(C)(C)C + [H] | 95.5
acetoxy: CC(=O)OCC(C)CC(C)(C)C | C[C](COC(C)=O)CC(C)(C)C + [H] | 96.1
hydroxymethyl: CC(CCO)CC(C)(C)C | C[C](CCO)CC(C)(C)C + [H] | 95.2
methoxycarbonyl: COC(=O)CC(C)CC(C)(C)C | COC(=O)C[C](C)CC(C)(C)C + [H] | 95.3
bromo: CC(CBr)CC(C)(C)C | C[C](CBr)CC(C)(C)C + [H] | 91.9
acetamido: CC(=O)NCC(C)CC(C)(C)C | C[C](CNC(C)=O)CC(C)(C)C + [H] | 96.2
acetyl: CC(=O)CC(C)CC(C)(C)C | C[C](CC(C)=O)CC(C)(C)C + [H] | 94.5
vinyl: C=CCC(C)CC(C)(C)C | C=CC[C](C)CC(C)(C)C + [H] | 95.3
methoxy: COCC(C)CC(C)(C)C | COC[C](C)CC(C)(C)C + [H] | 95.9
H: CC(C)CC(C)(C)C | C[C](C)CC(C)(C)C + [H] | 94.4
ethynyl: C#CCC(C)CC(C)(C)C | C#CC[C](C)CC(C)(C)C + [H] | 95.6
methylsulfonyl: CC(CC(C)(C)C)CS(C)(=O)=O | C[C](CC(C)(C)C)CS(C)(=O)=O + [H] | 92.9
trifluoromethyl: CC(CC(C)(C)C)CC(F)(F)F | C[C](CC(C)(C)C)CC(F)(F)F + [H] | 94.8
tert-butyl: CC(CC(C)(C)C)CC(C)(C)C | C[C](CC(C)(C)C)CC(C)(C)C + [H] | 92.3
nitro: CC(C[N+](=O)[O-])CC(C)(C)C | C[C](C[N+](=O)[O-])CC(C)(C)C + [H] | 95.3
dimethylamino: CC(CN(C)C)CC(C)(C)C | C[C](CN(C)C)CC(C)(C)C + [H] | 94.5
carboxy: CC(CC(=O)O)CC(C)(C)C | C[C](CC(=O)O)CC(C)(C)C + [H] | 95.2
chloro: CC(CCl)CC(C)(C)C | C[C](CCl)CC(C)(C)C + [H] | 92.9
phenyl: CC(Cc1ccccc1)CC(C)(C)C | C[C](Cc1ccccc1)CC(C)(C)C + [H] | 95.1
fluoro: CC(CF)CC(C)(C)C | C[C](CF)CC(C)(C)C + [H] | 95.0
cyclopropyl: CC(CC1CC1)CC(C)(C)C | C[C](CC1CC1)CC(C)(C)C + [H] | 95.2
cyano: CC(CC#N)CC(C)(C)C | C[C](CC#N)CC(C)(C)C + [H] | 95.7
hydroxy: CC(CO)CC(C)(C)C | C[C](CO)CC(C)(C)C + [H] | 95.2
formyl: CC(CC=O)CC(C)(C)C | C[C](CC=O)CC(C)(C)C + [H] | 94.6
aminomethyl: CC(CCN)CC(C)(C)C | C[C](CCN)CC(C)(C)C + [H] | 94.8
ethyl: CCCC(C)CC(C)(C)C | CCC[C](C)CC(C)(C)C + [H] | 94.9
mercapto: CC(CS)CC(C)(C)C | C[C](CS)CC(C)(C)C + [H] | 93.3

acetoxy: CC(=O)OC1CCN(OC(C)=O)CC1 | CC(=O)OC1C[CH]N(OC(C)=O)CC1 + [H] | 95.6
hydroxy: CC(=O)ON1CCC(O)CC1 | CC(=O)ON1[CH]CC(O)CC1 + [H] | 95.5
methoxycarbonyl: COC(=O)C1CCN(OC(C)=O)CC1 | COC(=O)C1C[CH]N(OC(C)=O)CC1 + [H] | 95.2
methoxy: COC1CCN(OC(C)=O)CC1 | COC1C[CH]N(OC(C)=O)CC1 + [H] | 95.6
phenyl: CC(=O)ON1CCC(c2ccccc2)CC1 | CC(=O)ON1[CH]CC(c2ccccc2)CC1 + [H] | 95.3
nitro: CC(=O)ON1CCC([N+](=O)[O-])CC1 | CC(=O)ON1[CH]CC([N+](=O)[O-])CC1 + [H] | 95.6
carbamoyl: CC(=O)ON1CCC(C(N)=O)CC1 | CC(=O)ON1[CH]CC(C(N)=O)CC1 + [H] | 95.9
amino: CC(=O)ON1CCC(N)CC1 | CC(=O)ON1[CH]CC(N)CC1 + [H] | 94.5
H: CC(=O)ON1CCCCC1 | CC(=O)ON1[CH]CCCC1 + [H] | 95.3
methylthio: CSC1CCN(OC(C)=O)CC1 | CSC1C[CH]N(OC(C)=O)CC1 + [H] | 94.5
acetyl: CC(=O)ON1CCC(C(C)=O)CC1 | CC(=O)ON1[CH]CC(C(C)=O)CC1 + [H] | 95.8
aminomethyl: CC(=O)ON1CCC(CN)CC1 | CC(=O)ON1[CH]CC(CN)CC1 + [H] | 95.5
benzyl: CC(=O)ON1CCC(Cc2ccccc2)CC1 | CC(=O)ON1[CH]CC(Cc2ccccc2)CC1 + [H] | 94.1
trifluoromethyl: CC(=O)ON1CCC(C(F)(F)F)CC1 | CC(=O)ON1[CH]CC(C(F)(F)F)CC1 + [H] | 94.6
methylsulfonyl: CC(=O)ON1CCC(S(C)(=O)=O)CC1 | CC(=O)ON1[CH]CC(S(C)(=O)=O)CC1 + [H] | 95.2
tert-butyl: CC(=O)ON1CCC(C(C)(C)C)CC1 | CC(=O)ON1[CH]CC(C(C)(C)C)CC1 + [H] | 95.3
formyl: CC(=O)ON1CCC(C=O)CC1 | CC(=O)ON1[CH]CC(C=O)CC1 + [H] | 95.3
isopropyl: CC(=O)ON1CCC(C(C)C)CC1 | CC(=O)ON1[CH]CC(C(C)C)CC1 + [H] | 95.0
chloro: CC(=O)ON1CCC(Cl)CC1 | CC(=O)ON1[CH]CC(Cl)CC1 + [H] | 94.7
mercapto: CC(=O)ON1CCC(S)CC1 | CC(=O)ON1[CH]CC(S)CC1 + [H] | 94.5
carboxy: CC(=O)ON1CCC(C(=O)O)CC1 | CC(=O)ON1[CH]CC(C(=O)O)CC1 + [H] | 95.5
cyclopropyl: CC(=O)ON1CCC(C2CC2)CC1 | CC(=O)ON1[CH]CC(C2CC2)CC1 + [H] | 94.6
ethyl: CCC1CCN(OC(C)=O)CC1 | CCC1C[CH]N(OC(C)=O)CC1 + [H] | 94.5
vinyl: C=CC1CCN(OC(C)=O)CC1 | C=CC1C[CH]N(OC(C)=O)CC1 + [H] | 94.8
fluoro: CC(=O)ON1CCC(F)CC1 | CC(=O)ON1[CH]CC(F)CC1 + [H] | 95.2
acetamido: CC(=O)NC1CCN(OC(C)=O)CC1 | CC(=O)NC1C[CH]N(OC(C)=O)CC1 + [H] | 94.2
hydroxymethyl: CC(=O)ON1CCC(CO)CC1 | CC(=O)ON1[CH]CC(CO)CC1 + [H] | 96.0
cyano: CC(=O)ON1CCC(C#N)CC1 | CC(=O)ON1[CH]CC(C#N)CC1 + [H] | 95.7
ethynyl: C#CC1CCN(OC(C)=O)CC1 | C#CC1C[CH]N(OC(C)=O)CC1 + [H] | 94.5
bromo: CC(=O)ON1CCC(Br)CC1 | CC(=O)ON1[CH]CC(Br)CC1 + [H] | 94.7
methyl: CC(=O)ON1CCC(C)CC1 | CC(=O)ON1[CH]CC(C)CC1 + [H] | 94.6
dimethylamino: CC(=O)ON1CCC(N(C)C)CC1 | CC(=O)ON1[CH]CC(N(C)C)CC1 + [H] | 94.4

chloromethyl: N=C(CC(N)=O)OCCCl | N=C([O])CC(N)=O + [CH2]CCl | 81.7
trifluoromethoxy: N=C(CC(N)=O)OCOC(F)(F)F | N=C([O])CC(N)=O + [CH2]OC(F)(F)F | 82.9
H: COC(=N)CC(N)=O | [CH3] + N=C([O])CC(N)=O | 79.4
propynyl: CC#CCOC(=N)CC(N)=O | [CH2]C#CC + N=C([O])CC(N)=O | 67.4
chloro: N=C(CC(N)=O)OCCl | N=C([O])CC(N)=O + [CH2]Cl | 78.2
acetamido: CC(=O)NCOC(=N)CC(N)=O | [CH2]NC(C)=O + N=C([O])CC(N)=O | 81.4
4-fluorophenyl: N=C(CC(N)=O)OCc1ccc(F)cc1 | N=C([O])CC(N)=O + [CH2]c1ccc(F)cc1 | 68.6